## Electron affinities of radicals (calculated, gas phase, 298.15 K, from a machine-learned potential, ±0.4 kcal/mol)

radical	anion	electron affinity (kcal/mol)
C[C](CO)C(N)=O	C[C-](CO)C(N)=O	38.2
CC(C[O])C(F)F	CC(C[O-])C(F)F	52.4
CC(C[O])C(F)(F)F	CC(C[O-])C(F)(F)F	52.5
CC(CO)C([NH])=O	CC(CO)C([NH-])=O	76.8